Calculated proton affinities of CCNCOC(C)=O (isolated molecules, 298.15 K, machine-learned potential, ±0.5 kcal/mol)

ion formed: atom; proton affinity (kcal/mol)
- CC[NH2+]COC(C)=O: N; 221.2